Computed bonds broken and formed (gas phase, 298.15 K, bond dissociation enthalpies in kcal/mol, ±0.5 kcal/mol)

CC(C)CCCC(=O)O + N → CC(C)C(N)CCC(=O)O + [H][H]
Broken: C-H in CC(C)CCCC(=O)O 99.2, N-H in N 107.2
Formed: C-N in CC(C)C(N)CCC(=O)O 85.3, H-H in [H][H] 104.1
ΔH = 206.4 - 189.4 = 17.0 kcal/mol

CC(C)CCCC(C)C + OO → CC(C)CCCC(C)O + CO
Broken: C-C in CC(C)CCCC(C)C 88.0, O-O in OO 50.1
Formed: C-O in CC(C)CCCC(C)O 95.1, C-O in CO 91.8
ΔH = 138.1 - 186.9 = -48.8 kcal/mol